**Calculated effects of one substituent (isolated molecules, 298.15 K, machine-learned potential, ±2 kJ/mol)**

Bond dissociation enthalpy:

substituent: molecule; product; bond dissociation enthalpy (kJ/mol)
benzyl: CC(C)c1cscc1Cc1ccccc1; CC(C)c1cs[c]c1Cc1ccccc1 + [H]; 491.7
nitro: CC(C)c1cscc1[N+](=O)[O-]; CC(C)c1cs[c]c1[N+](=O)[O-] + [H]; 502.2
acetamido: CC(=O)Nc1cscc1C(C)C; CC(=O)Nc1[c]scc1C(C)C + [H]; 494.6
ethyl: CCc1cscc1C(C)C; CCc1[c]scc1C(C)C + [H]; 491.5
acetoxy: CC(=O)Oc1cscc1C(C)C; CC(=O)Oc1[c]scc1C(C)C + [H]; 492.4

chloro: COC(=O)CC(=O)CCl; COC(=O)CC(=O)[CH]Cl + [H]; 378.5
bromo: COC(=O)CC(=O)CBr; COC(=O)CC(=O)[CH]Br + [H]; 386.0
ethynyl: C#CCC(=O)CC(=O)OC; C#C[CH]C(=O)CC(=O)OC + [H]; 355.6
amino: COC(=O)CC(=O)CN; COC(=O)CC(=O)[CH]N + [H]; 316.9
acetyl: COC(=O)CC(=O)CC(C)=O; COC(=O)CC(=O)[CH]C(C)=O + [H]; 382.9

Deprotonation enthalpy:

substituent: molecule; product; deprotonation enthalpy (kJ/mol)
methoxy: COCC(O)CN(C)C; COCC([O-])CN(C)C; 1554.7
H: CC(O)CN(C)C; CC([O-])CN(C)C; 1570.8
aminomethyl: CN(C)CC(O)CCN; CN(C)CC([O-])CCN; 1542.5
chloro: CN(C)CC(O)CCl; CN(C)CC([O-])CCl; 1522.0
methylsulfonyl: CN(C)CC(O)CS(C)(=O)=O; CN(C)CC([O-])CS(C)(=O)=O; 1498.6